Geometry and vibrations, computed (isolated molecules, Å, at the energy minimum)

C=CO[C@H](/C=C/[SiH3])c1ccc(F)cc1, C11H13FOSi:

27
C=CO[C@H](/C=C/[SiH3])c1ccc(F)cc1
C 1.30 0.83 3.03
C -0.01 1.08 2.87
O -0.72 1.15 1.72
C 0.01 1.01 0.50
C -0.89 1.58 -0.56
C -1.18 1.01 -1.74
Si -2.30 1.80 -2.98
C 0.44 -0.41 0.24
C -0.38 -1.47 0.61
C -0.00 -2.78 0.32
C 1.19 -3.00 -0.34
F 1.55 -4.26 -0.62
C 2.02 -1.97 -0.73
C 1.64 -0.66 -0.43
H 1.97 0.62 2.21
H 1.69 0.83 4.03
H -0.66 1.26 3.71
H 0.91 1.65 0.56
H -1.32 2.54 -0.30
H -0.74 0.04 -1.95
H -1.59 2.05 -4.25
H -3.46 0.93 -3.26
H -2.78 3.09 -2.43
H -1.30 -1.27 1.13
H -0.62 -3.62 0.61
H 2.95 -2.18 -1.24
H 2.28 0.16 -0.71

Vibrational wavenumbers, cm⁻¹: 38, 46, 59, 74, 96, 139, 152, 162, 205, 216, 244, 315, 344, 403, 421, 434, 476, 542, 582, 623, 635, 646, 668, 707, 741, 763, 813, 833, 837, 839, 852, 897, 948, 956, 959, 969, 974, 982, 989, 1018, 1024, 1035, 1069, 1112, 1175, 1218, 1228, 1238, 1266, 1311, 1320, 1332, 1334, 1362, 1383, 1446, 1450, 1553, 1646, 1660, 1664, 1679, 2248, 2250, 2256, 2997, 3131, 3143, 3175, 3181, 3199, 3208, 3216, 3219, 3275
Zero-point energy: 5.617 eV
Entropy at 298.15 K (vibrations below 60 cm^-1 counted as 60): 507.5 J/(mol K)
Rotational constants (GHz): 0.656, 0.412, 0.284

C=CO[C@H](/C=C/[SiH3])c1ccc(OC)cc1, C12H16O2Si:

31
C=CO[C@H](/C=C/[SiH3])c1ccc(OC)cc1
C 0.35 -0.84 -3.31
C -0.45 -1.72 -2.70
O -0.49 -2.04 -1.39
C 0.46 -1.42 -0.54
C 0.49 -2.17 0.77
C -0.27 -3.23 1.08
Si -0.19 -4.04 2.74
C 0.13 0.03 -0.28
C 1.13 0.99 -0.22
C 0.85 2.32 0.07
C -0.47 2.70 0.30
O -0.87 3.97 0.58
C 0.14 4.96 0.65
C -1.49 1.75 0.24
C -1.19 0.43 -0.04
H 0.25 -0.72 -4.38
H 1.08 -0.23 -2.79
H -1.18 -2.29 -3.25
H 1.45 -1.48 -1.00
H 1.19 -1.76 1.49
H -0.96 -3.59 0.32
H 0.84 -3.35 3.55
H -1.49 -3.97 3.43
H 0.17 -5.47 2.61
H 2.16 0.70 -0.41
H 1.65 3.04 0.11
H 0.66 5.06 -0.30
H -0.36 5.89 0.89
H 0.87 4.73 1.43
H -2.50 2.06 0.42
H -1.98 -0.31 -0.08

Vibrational wavenumbers, cm⁻¹: 27, 35, 58, 89, 94, 108, 134, 145, 160, 204, 233, 238, 252, 269, 285, 345, 414, 428, 466, 541, 552, 592, 629, 636, 651, 667, 708, 744, 759, 817, 824, 826, 836, 847, 882, 945, 949, 956, 976, 980, 986, 989, 993, 1021, 1031, 1082, 1098, 1128, 1183, 1192, 1212, 1217, 1229, 1252, 1276, 1299, 1334, 1337, 1347, 1363, 1379, 1448, 1454, 1480, 1507, 1518, 1553, 1632, 1660, 1665, 1683, 2243, 2246, 2250, 3000, 3021, 3089, 3138, 3154, 3159, 3162, 3181, 3188, 3206, 3207, 3220, 3276
Zero-point energy: 6.732 eV
Entropy at 298.15 K (vibrations below 60 cm^-1 counted as 60): 537.0 J/(mol K)
Rotational constants (GHz): 0.750, 0.275, 0.223

C=CO[C@H](/C=C\[SiH3])c1ccc(OC)cc1, C12H16O2Si:

31
C=CO[C@H](/C=C\[SiH3])c1ccc(OC)cc1
C 0.56 1.89 2.43
C -0.28 0.90 2.75
O -1.16 0.25 1.94
C -1.27 0.69 0.60
C -2.54 0.11 0.05
C -3.38 -0.71 0.70
Si -3.27 -1.36 2.45
C -0.08 0.25 -0.24
C 0.42 -1.04 -0.12
C 1.48 -1.46 -0.90
C 2.05 -0.60 -1.84
O 3.08 -1.11 -2.56
C 3.67 -0.25 -3.52
C 1.55 0.69 -1.98
C 0.48 1.11 -1.17
H 1.17 2.30 3.21
H 0.67 2.27 1.43
H -0.35 0.51 3.76
H -1.33 1.78 0.58
H -2.74 0.39 -0.98
H -4.24 -1.04 0.13
H -2.09 -2.21 2.68
H -4.46 -2.23 2.61
H -3.36 -0.31 3.47
H -0.02 -1.72 0.61
H 1.88 -2.46 -0.81
H 4.09 0.64 -3.06
H 2.94 0.04 -4.28
H 4.46 -0.83 -3.98
H 1.97 1.38 -2.69
H 0.11 2.12 -1.28

Vibrational wavenumbers, cm⁻¹: 21, 30, 50, 89, 101, 109, 138, 170, 183, 223, 252, 256, 280, 314, 330, 384, 416, 434, 472, 544, 565, 599, 636, 649, 651, 656, 706, 725, 742, 796, 801, 823, 839, 847, 870, 944, 945, 972, 979, 985, 987, 995, 1000, 1013, 1030, 1069, 1082, 1128, 1183, 1192, 1207, 1214, 1225, 1246, 1277, 1302, 1337, 1349, 1360, 1379, 1390, 1447, 1455, 1480, 1507, 1517, 1553, 1632, 1653, 1664, 1684, 2224, 2252, 2256, 3002, 3021, 3090, 3126, 3149, 3159, 3163, 3181, 3184, 3205, 3206, 3220, 3276
Zero-point energy: 6.745 eV
Entropy at 298.15 K (vibrations below 60 cm^-1 counted as 60): 526.6 J/(mol K)
Rotational constants (GHz): 1.084, 0.267, 0.246

C=CO[C@H](/C=C/[SiH3])c1ccco1, C9H12O2Si:

24
C=CO[C@H](/C=C/[SiH3])c1ccco1
C 0.05 3.00 0.99
C 0.46 2.59 -0.21
O 0.69 1.32 -0.63
C 0.50 0.29 0.33
C 1.13 -0.97 -0.20
C 1.77 -1.09 -1.37
Si 2.47 -2.71 -1.92
C -0.95 0.08 0.64
C -2.05 -0.04 -0.14
C -3.15 -0.24 0.76
C -2.62 -0.24 2.01
O -1.27 -0.04 1.95
H -0.06 4.06 1.15
H -0.19 2.34 1.81
H 0.67 3.28 -1.01
H 1.00 0.57 1.27
H 1.00 -1.82 0.46
H 1.86 -0.21 -1.98
H 1.85 -3.16 -3.19
H 3.93 -2.61 -2.14
H 2.21 -3.72 -0.87
H -2.08 0.02 -1.21
H -4.18 -0.36 0.51
H -3.04 -0.35 2.99

Vibrational wavenumbers, cm⁻¹: 22, 50, 73, 93, 110, 144, 151, 210, 237, 246, 263, 336, 410, 582, 609, 621, 630, 643, 708, 709, 747, 749, 825, 826, 847, 851, 884, 898, 949, 953, 957, 976, 989, 990, 994, 1020, 1030, 1096, 1108, 1166, 1219, 1226, 1244, 1259, 1333, 1340, 1361, 1368, 1436, 1451, 1540, 1637, 1663, 1684, 2245, 2248, 2252, 3012, 3141, 3156, 3179, 3209, 3260, 3271, 3273, 3294
Zero-point energy: 5.022 eV
Entropy at 298.15 K (vibrations below 60 cm^-1 counted as 60): 474.7 J/(mol K)
Rotational constants (GHz): 1.159, 0.483, 0.379

C=CO[C@H](/C=C\[SiH3])c1ccco1, C9H12O2Si:

24
C=CO[C@H](/C=C\[SiH3])c1ccco1
C 0.97 0.06 -3.02
C 0.30 0.93 -2.27
O 0.08 0.88 -0.93
C 0.75 -0.16 -0.21
C 0.04 -1.48 -0.34
C -1.27 -1.62 -0.56
Si -2.55 -0.28 -0.75
C 0.84 0.26 1.21
C 0.20 -0.13 2.34
C 0.73 0.67 3.40
C 1.66 1.48 2.83
O 1.75 1.24 1.50
H 1.06 0.27 -4.08
H 1.40 -0.85 -2.65
H -0.16 1.82 -2.68
H 1.77 -0.24 -0.61
H 0.68 -2.35 -0.21
H -1.63 -2.64 -0.62
H -2.47 0.73 0.32
H -2.49 0.37 -2.08
H -3.86 -0.95 -0.64
H -0.57 -0.88 2.40
H 0.46 0.65 4.44
H 2.31 2.24 3.21

Vibrational wavenumbers, cm⁻¹: 41, 56, 84, 106, 144, 157, 194, 227, 254, 284, 348, 375, 409, 559, 610, 612, 638, 667, 677, 707, 728, 757, 809, 831, 837, 849, 886, 897, 924, 941, 961, 972, 983, 987, 1008, 1011, 1031, 1049, 1107, 1174, 1199, 1224, 1232, 1260, 1348, 1353, 1375, 1389, 1433, 1446, 1542, 1639, 1654, 1680, 2234, 2256, 2270, 3032, 3127, 3150, 3180, 3211, 3263, 3274, 3274, 3292
Zero-point energy: 5.036 eV
Entropy at 298.15 K (vibrations below 60 cm^-1 counted as 60): 461.2 J/(mol K)
Rotational constants (GHz): 1.239, 0.599, 0.480

C=CO[C@H](/C=C\[Si](C)(C)C)C(C)=O, C10H18O2Si:

31
C=CO[C@H](/C=C\[Si](C)(C)C)C(C)=O
C 3.47 0.04 -0.50
C 3.19 -0.69 0.58
O 1.98 -1.20 0.95
C 0.88 -0.88 0.11
C -0.36 -1.30 0.84
C -1.46 -0.55 0.98
Si -1.78 1.21 0.41
C -3.45 1.67 1.10
C -0.50 2.38 1.12
C -1.81 1.32 -1.45
C 0.97 -1.62 -1.23
C 1.50 -3.02 -1.20
O 0.59 -1.08 -2.24
H 2.74 0.33 -1.24
H 4.49 0.36 -0.64
H 3.94 -0.97 1.30
H 0.87 0.19 -0.11
H -0.31 -2.30 1.25
H -2.27 -1.03 1.52
H -3.73 2.69 0.82
H -3.46 1.61 2.19
H -4.23 1.00 0.72
H -0.46 2.29 2.21
H 0.51 2.19 0.74
H -0.76 3.41 0.87
H -2.00 2.35 -1.77
H -0.87 1.00 -1.89
H -2.60 0.69 -1.86
H 2.57 -2.99 -0.97
H 1.02 -3.60 -0.41
H 1.35 -3.49 -2.17

Vibrational wavenumbers, cm⁻¹: 20, 36, 73, 76, 104, 115, 122, 141, 152, 160, 167, 176, 197, 207, 218, 236, 258, 282, 336, 417, 483, 503, 562, 574, 602, 643, 680, 691, 701, 708, 711, 717, 780, 784, 838, 852, 866, 869, 881, 964, 993, 1010, 1017, 1027, 1041, 1097, 1222, 1243, 1258, 1286, 1290, 1297, 1302, 1331, 1358, 1396, 1398, 1451, 1456, 1459, 1462, 1468, 1469, 1472, 1478, 1481, 1652, 1677, 1776, 3026, 3026, 3028, 3050, 3080, 3104, 3107, 3108, 3109, 3112, 3116, 3122, 3123, 3139, 3167, 3177, 3208, 3272
Zero-point energy: 6.996 eV
Entropy at 298.15 K (vibrations below 60 cm^-1 counted as 60): 559.8 J/(mol K)
Rotational constants (GHz): 1.094, 0.409, 0.380